Proton affinities (calculated, isolated molecules, 298.15 K, from a machine-learned potential, ±1.9 kJ/mol)

**C#CCC(O)CC(=O)O**

ion formed: atom; proton affinity (kJ/mol)
C#CCC(O)CC(O)=[OH+]: O; 848.2

**C#CCC(O)CN**

C#CCC(O)C[NH3+]: N; 937.9

**C#CCC(O)COC**

C#CCC(O)C[OH+]C: O; 834.5
C#CCC([OH2+])COC: O; 834.2

**C#CCC(O)CS**

C#CCC([OH2+])CS: O; 813.0
C#CCC(O)C[SH2+]: S; 806.6